Computed enthalpies of isomers (gas phase, 298.15 K)

C11H12N2 (±2 kJ/mol)

{"isomer": "CC(C)c1ccc2ncccc2n1", "enthalpy_above_the_lowest_of_these_kj_per_mol": 0}
{"isomer": "C[C@H](c1ccccn1)n1cccc1", "enthalpy_above_the_lowest_of_these_kj_per_mol": 63}
{"isomer": "Cc1ccc2cccc(NN)c2c1", "enthalpy_above_the_lowest_of_these_kj_per_mol": 79}
{"isomer": "N#CCC/N=C/Cc1ccccc1", "enthalpy_above_the_lowest_of_these_kj_per_mol": 95}
{"isomer": "C/N=C(/CCC#N)c1ccccc1", "enthalpy_above_the_lowest_of_these_kj_per_mol": 96}
{"isomer": "N#C[C@H]1CC[C@@H]1c1ccc(N)cc1", "enthalpy_above_the_lowest_of_these_kj_per_mol": 99}

C5H7FO2 (±1.5 kJ/mol)

{"isomer": "O=C1C[C@H](CF)CO1", "enthalpy_above_the_lowest_of_these_kj_per_mol": 0}
{"isomer": "COC(=O)C/C=C\\F", "enthalpy_above_the_lowest_of_these_kj_per_mol": 66}
{"isomer": "O=CC(C=O)CCF", "enthalpy_above_the_lowest_of_these_kj_per_mol": 90}
{"isomer": "O=C[C@H](F)/C=C\\CO", "enthalpy_above_the_lowest_of_these_kj_per_mol": 136}
{"isomer": "O=CCO/C=C/CF", "enthalpy_above_the_lowest_of_these_kj_per_mol": 166}

C13H18N4OS (±3 kJ/mol)

{"isomer": "CC(=O)Nc1ncccc1/C=N/[C@H]1CCNCCS1", "enthalpy_above_the_lowest_of_these_kj_per_mol": 0}
{"isomer": "Oc1cccc(/N=N/[C@H]2NCC[C@H]3SCCC[C@H]23)n1", "enthalpy_above_the_lowest_of_these_kj_per_mol": 64}
{"isomer": "CC(C)(C)c1n[nH]cc1S[C@H]1COCc2c[nH]nc21", "enthalpy_above_the_lowest_of_these_kj_per_mol": 104}
{"isomer": "CNc1ccc(N(C)c2cc(SC)co2)cc1NN", "enthalpy_above_the_lowest_of_these_kj_per_mol": 191}

C6H10F2N2 (±1.9 kJ/mol)

{"isomer": "N#CCC[C@H](CN)C(F)F", "enthalpy_above_the_lowest_of_these_kj_per_mol": 0}
{"isomer": "FC(F)[C@H]1C[C@@H]2NNC[C@@H]21", "enthalpy_above_the_lowest_of_these_kj_per_mol": 145}